Reaction energies, computed (isolated molecules, 298.15 K, machine-learned potential, ±0.8 kcal/mol)

| reaction | type | reaction enthalpy (kcal/mol) |
| --- | --- | --- |
| CS(=O)(=O)CC(=O)c1cccc(C2CC2)c1 + chlorine (ClCl) ⇌ CS(=O)(=O)CC(=O)c1cccc(C2(Cl)CC2)c1 + hydrogen chloride (Cl) | chlorination of a saturated carbon | -27.9 |
| CS(=O)(=O)CC(=O)c1cccc(C2CC2)c1 + methylamine (CN) ⇌ CN=C(CS(C)(=O)=O)c1cccc(C2CC2)c1 + water (O) | imine formation with methylamine | -2.0 |
| CS(=O)(=O)CC(=O)c1cccc(C2CC2)c1 + methane (C) ⇌ CCS(C)(=O)=O + O=Cc1cccc(C2CC2)c1 | exchange of groups with methane | 6.1 |
| CS(=O)(=O)CC(=O)c1cccc(C2CC2)c1 + hydrogen ([H][H]) ⇌ CCCc1cccc(C(=O)CS(C)(=O)=O)c1 | opening of the three-membered ring with hydrogen | -36.1 |
| CSc1cocc1NC(C)=O + chlorine (ClCl) ⇌ CSc1cocc1NC(=O)CCl + hydrogen chloride (Cl) | chlorination of a saturated carbon | -29.0 |
| CSc1cocc1NC(C)=O + water (O) ⇌ acetic acid (CC(=O)O) + CSc1cocc1N | hydrolysis of the C(=O)-N bond | 2.3 |
| CSc1cocc1NC(C)=O + nitric acid (O[N+](=O)[O-]) ⇌ CSc1coc([N+](=O)[O-])c1NC(C)=O + water (O) | nitration of the aromatic ring with nitric acid | -25.4 |
| CSc1cocc1NC(C)=O + methane (C) ⇌ ethane (CC) + CSc1cocc1NC=O | exchange of groups with methane | 9.0 |